## Computed bonds broken and formed (gas phase, 298.15 K, bond dissociation enthalpies in kJ/mol, machine-learned potential, ±2 kJ/mol)

OC(Cl)CCl + [H][H] (hydrogen) -> OCCCl + Cl (hydrogen chloride): ΔH -51.1 kJ/mol
  broken: C-Cl in OC(Cl)CCl 339.2, H-H in [H][H] (hydrogen) 435.4
  formed: C-H in OCCCl 394.6, Cl-H in Cl (hydrogen chloride) 431.1

OCC(Cl)c1ccc(F)cc1 + C (methane) -> CC(Cl)CO + Fc1ccccc1 (fluorobenzene): ΔH 12.9 kJ/mol
  broken: C-C in OCC(Cl)c1ccc(F)cc1 429.9, C-H in C (methane) 438.0
  formed: C-C in CC(Cl)CO 379.4, C-H in Fc1ccccc1 (fluorobenzene) 475.6

OCC(S)Cl + CCl (chloromethane) -> CC(O)C(S)Cl + Cl (hydrogen chloride): ΔH -49.1 kJ/mol
  broken: C-H in OCC(S)Cl 395.6, C-Cl in CCl (chloromethane) 349.7
  formed: C-C in CC(O)C(S)Cl 363.3, H-Cl in Cl (hydrogen chloride) 431.1

OCCC(Cl)Cc1cccs1 + BrBr (bromine) -> OCBr + ClC(CBr)Cc1cccs1: ΔH -27.3 kJ/mol
  broken: C-C in OCCC(Cl)Cc1cccs1 364.3, Br-Br in BrBr (bromine) 192.5
  formed: C-Br in OCBr 287.5, C-Br in ClC(CBr)Cc1cccs1 296.6